Computed bond dissociation enthalpies (isolated molecules, 298.15 K, from a machine-learned potential, ±0.5 kcal/mol)

**CS(=O)(=O)C1CC(CN)C(=O)O1**

| bond | radicals formed | bond dissociation enthalpy (kcal/mol) |
| --- | --- | --- |
| C-S | methyl radical ([CH3]) + NCC1CC([S](=O)=O)OC1=O | 72.7 |
| C-S | C[S](=O)=O + NCC1C[CH]OC1=O | 69.6 |
| C-C | CS(=O)(=O)C1C[CH]C(=O)O1 + [CH2]N | 80.3 |
| C-N | [CH2]C1CC(S(C)(=O)=O)OC1=O + amino radical ([NH2]) | 88.5 |
| C-H | [CH2]S(=O)(=O)C1CC(CN)C(=O)O1 + hydrogen atom ([H]) | 104.8 |
| C-H | CS(=O)(=O)[C]1CC(CN)C(=O)O1 + hydrogen atom ([H]) | 99.3 |
| C-H | CS(=O)(=O)C1[CH]C(CN)C(=O)O1 + hydrogen atom ([H]) | 100.4 |
| C-H | CS(=O)(=O)C1C[C](CN)C(=O)O1 + hydrogen atom ([H]) | 93.3 |
| C-H | CS(=O)(=O)C1CC([CH]N)C(=O)O1 + hydrogen atom ([H]) | 92.6 |
| N-H | CS(=O)(=O)C1CC(C[NH])C(=O)O1 + hydrogen atom ([H]) | 100.8 |

**CS(=O)(=O)C1CC(CN)OC1=O**

| bond | radicals formed | bond dissociation enthalpy (kcal/mol) |
| --- | --- | --- |
| C-S | methyl radical ([CH3]) + NCC1CC([S](=O)=O)C(=O)O1 | 74.7 |
| C-S | C[S](=O)=O + NCC1C[CH]C(=O)O1 | 65.9 |
| C-C | CS(=O)(=O)C1C[CH]OC1=O + [CH2]N | 85.7 |
| C-N | [CH2]C1CC(S(C)(=O)=O)C(=O)O1 + amino radical ([NH2]) | 88.5 |
| C-H | [CH2]S(=O)(=O)C1CC(CN)OC1=O + hydrogen atom ([H]) | 104.6 |
| C-H | CS(=O)(=O)[C]1CC(CN)OC1=O + hydrogen atom ([H]) | 97.1 |
| C-H | CS(=O)(=O)C1[CH]C(CN)OC1=O + hydrogen atom ([H]) | 99.0 |
| C-H | CS(=O)(=O)C1C[C](CN)OC1=O + hydrogen atom ([H]) | 98.2 |
| C-H | CS(=O)(=O)C1CC([CH]N)OC1=O + hydrogen atom ([H]) | 91.0 |
| N-H | CS(=O)(=O)C1CC(C[NH])OC1=O + hydrogen atom ([H]) | 101.4 |

**CS(=O)(=O)C1CC(CO)OC1=O**

| bond | radicals formed | bond dissociation enthalpy (kcal/mol) |
| --- | --- | --- |
| C-S | methyl radical ([CH3]) + O=C1OC(CO)CC1[S](=O)=O | 74.9 |
| C-S | C[S](=O)=O + O=C1[CH]CC(CO)O1 | 65.6 |
| C-C | CS(=O)(=O)C1C[CH]OC1=O + [CH2]O | 89.4 |
| C-O | [CH2]C1CC(S(C)(=O)=O)C(=O)O1 + hydroxyl radical ([OH]) | 96.5 |
| C-H | [CH2]S(=O)(=O)C1CC(CO)OC1=O + hydrogen atom ([H]) | 104.7 |
| C-H | CS(=O)(=O)[C]1CC(CO)OC1=O + hydrogen atom ([H]) | 97.5 |
| C-H | CS(=O)(=O)C1[CH]C(CO)OC1=O + hydrogen atom ([H]) | 99.7 |
| C-H | CS(=O)(=O)C1C[C](CO)OC1=O + hydrogen atom ([H]) | 99.3 |
| C-H | CS(=O)(=O)C1CC([CH]O)OC1=O + hydrogen atom ([H]) | 96.8 |
| O-H | CS(=O)(=O)C1CC(C[O])OC1=O + hydrogen atom ([H]) | 107.4 |

**CS(=O)(=O)C1CC(Cl)C(=O)O1**

| bond | radicals formed | bond dissociation enthalpy (kcal/mol) |
| --- | --- | --- |
| C-S | methyl radical ([CH3]) + O=C1OC([S](=O)=O)CC1Cl | 73.6 |
| C-S | C[S](=O)=O + O=C1O[CH]CC1Cl | 68.8 |
| C-Cl | CS(=O)(=O)C1C[CH]C(=O)O1 + chlorine atom ([Cl]) | 75.0 |
| C-H | [CH2]S(=O)(=O)C1CC(Cl)C(=O)O1 + hydrogen atom ([H]) | 105.0 |
| C-H | CS(=O)(=O)[C]1CC(Cl)C(=O)O1 + hydrogen atom ([H]) | 99.8 |
| C-H | CS(=O)(=O)C1[CH]C(Cl)C(=O)O1 + hydrogen atom ([H]) | 99.5 |
| C-H | CS(=O)(=O)C1C[C](Cl)C(=O)O1 + hydrogen atom ([H]) | 90.7 |